Calculated positions (Å) and forces (eV/Å, ±0.009), distorted molecules. Atoms in the order of the SMILES, hydrogens last

C/N=C(/N)CCCl:

Energy above the relaxed shape: 1.09 eV

atom x y z Fx Fy Fz
C1 1.80 0.20 -1.07 2.04 2.68 -2.06
N2 1.07 1.21 -0.30 -1.47 -2.07 1.51
C3 0.13 0.69 0.47 1.17 3.58 0.68
N4 -0.62 1.60 1.30 2.84 1.68 -6.02
C5 -0.26 -0.71 0.64 -0.84 0.27 -3.20
C6 -1.46 -0.98 -0.28 1.02 0.44 -3.89
Cl7 -1.95 -2.68 -0.26 -0.26 0.00 0.42
H8 2.51 -0.44 -0.53 -0.66 -0.14 0.36
H9 2.52 0.81 -1.76 -1.33 -1.11 1.18
H10 1.15 -0.31 -1.76 -0.20 -0.74 -0.07
H11 -0.25 2.58 1.20 -0.72 -1.70 0.69
H12 -0.91 1.24 2.11 -1.30 -1.16 3.97
H13 -0.64 -0.88 1.56 -0.67 -0.61 3.35
H14 0.50 -1.39 0.38 0.84 -0.65 0.01
H15 -1.13 -0.84 -1.43 -0.47 -0.09 2.51
H16 -2.29 -0.29 -0.18 0.02 -0.39 0.56

N#CCNC(=S)NS:

Energy above the relaxed shape: 2.75 eV

atom x y z Fx Fy Fz
N1 -2.47 2.18 -1.42 -2.15 1.59 0.02
C2 -1.59 1.48 -1.54 4.30 -2.76 0.60
C3 -0.27 0.47 -1.44 -7.14 3.35 -2.95
N4 -0.25 0.02 -0.20 3.79 -1.98 4.27
C5 0.93 -0.66 0.14 -9.39 2.42 5.11
S6 1.97 -0.98 -0.80 9.62 -2.29 -8.32
N7 0.89 -1.23 1.34 -1.61 -0.10 4.27
S8 -0.24 -0.99 2.60 -1.02 -0.81 -0.57
H9 -0.66 -0.23 -2.11 0.49 -1.54 -1.76
H10 0.47 1.07 -1.76 2.80 1.39 -1.06
H11 -0.93 0.05 0.49 -1.72 0.38 0.98
H12 1.64 -1.71 1.76 1.47 -0.44 -0.66
H13 0.07 0.16 3.14 0.58 0.79 0.07

C[Si](C)(C)CSC(=O)CC1CC1:

Energy above the relaxed shape: 1.16 eV

atom x y z Fx Fy Fz
C1 -0.14 -1.84 -0.02 -0.02 -0.02 -0.02
Si2 -1.46 -1.23 1.15 -0.05 0.12 0.09
C3 -3.01 -0.79 0.20 0.00 -0.01 -0.04
C4 -1.84 -2.53 2.44 0.01 -0.05 -0.02
C5 -0.86 0.32 2.05 -0.28 0.00 0.02
S6 -0.37 1.63 0.91 0.36 -0.46 0.24
C7 1.40 1.12 0.77 -7.87 13.86 -9.72
O8 1.90 0.34 1.31 7.60 -12.20 8.36
C9 2.03 2.07 -0.34 0.34 -1.07 0.67
C10 2.25 1.25 -1.59 -0.03 0.12 0.12
C11 2.34 1.94 -2.92 0.00 -0.03 -0.01
C12 1.13 1.11 -2.58 -0.01 -0.01 -0.01
H13 0.09 -1.08 -0.77 -0.01 0.02 -0.02
H14 -0.49 -2.73 -0.54 0.03 0.02 0.01
H15 0.77 -2.07 0.51 0.03 -0.04 0.01
H16 -2.82 0.00 -0.52 0.01 -0.01 0.02
H17 -3.39 -1.66 -0.35 -0.01 0.01 0.01
H18 -3.80 -0.45 0.87 0.01 -0.01 0.00
H19 -2.61 -2.18 3.13 0.01 0.01 -0.01
H20 -2.20 -3.45 1.97 0.00 0.00 0.01
H21 -0.95 -2.78 3.02 -0.01 0.01 0.00
H22 -1.65 0.73 2.68 0.01 -0.10 0.07
H23 0.00 0.10 2.68 -0.04 -0.01 0.06
H24 1.42 2.95 -0.58 -0.22 -0.20 0.30
H25 2.98 2.41 0.07 0.10 0.10 -0.10
H26 2.88 0.38 -1.44 0.04 -0.03 -0.04
H27 2.22 3.01 -2.93 0.00 0.00 0.01
H28 3.03 1.55 -3.65 0.01 0.00 -0.02
H29 0.21 1.62 -2.36 0.00 -0.01 0.01
H30 1.01 0.16 -3.08 0.00 0.00 -0.01

C=CCCC(=O)CCl:

Energy above the relaxed shape: 3.18 eV

atom x y z Fx Fy Fz
C1 2.59 -0.76 -1.07 -3.15 6.22 -1.67
C2 1.64 0.17 -0.51 4.54 -6.17 -0.28
C3 1.11 -0.19 0.80 -3.00 -2.46 -4.25
C4 -0.39 -0.39 0.74 0.08 -0.83 -6.25
C5 -1.21 0.82 0.21 -3.69 -12.97 2.42
O6 -0.74 1.81 0.15 4.94 12.36 -1.36
C7 -2.65 0.52 -0.18 -2.74 4.93 1.51
Cl8 -3.58 -0.65 0.78 0.58 -0.18 -0.65
H9 2.95 -1.65 -0.67 0.34 -1.33 0.85
H10 2.93 -0.37 -2.07 0.10 -1.12 1.07
H11 1.41 1.05 -0.98 -0.56 1.99 -1.23
H12 1.15 0.53 1.41 1.35 5.65 5.04
H13 1.55 -1.05 1.16 1.06 -1.73 0.89
H14 -0.59 -1.24 -0.04 0.16 1.20 1.08
H15 -0.77 -0.78 1.57 -1.83 -1.46 4.10
H16 -3.29 1.63 0.05 1.98 -2.98 -0.50
H17 -2.75 0.55 -1.24 -0.19 -1.13 -0.77

CP(C)[C@H]1CC[C@@H](C(=O)O)C1=O:

Energy above the relaxed shape: 4.92 eV

atom x y z Fx Fy Fz
C1 -1.89 -0.23 -0.65 4.07 1.48 -3.78
P2 -0.58 -1.60 -0.76 -3.69 -1.27 -1.53
C3 -1.36 -2.72 0.63 1.68 -0.04 -5.51
C4 1.00 -1.00 -0.06 0.11 -2.78 -3.34
C5 1.73 -0.22 -1.13 2.87 -0.49 -1.70
C6 1.26 1.28 -1.11 -0.25 -2.88 -1.75
C7 0.96 1.30 0.31 -4.10 2.48 2.22
C8 -0.09 2.46 0.85 -3.99 2.57 -9.89
O9 -0.55 3.19 -0.23 2.84 -2.93 5.93
O10 -0.81 2.43 1.93 2.44 -1.70 0.56
C11 0.68 -0.07 0.84 -1.26 3.82 9.70
O12 0.34 -0.16 2.14 0.86 0.21 -5.29
H13 -1.80 0.07 0.32 -0.74 1.23 2.84
H14 -1.59 0.67 -1.37 -0.49 -1.77 1.66
H15 -2.82 -0.52 -1.01 -1.84 -1.04 -0.20
H16 -1.38 -2.07 1.34 0.02 3.51 5.30
H17 -2.33 -2.99 0.37 -1.11 -0.81 -0.71
H18 -0.61 -3.44 0.67 0.70 -1.79 0.78
H19 1.33 -1.99 0.21 0.77 0.14 0.49
H20 1.73 -0.61 -2.17 -0.50 -0.10 0.81
H21 2.81 -0.32 -0.85 -0.65 0.48 -0.13
H22 2.10 1.88 -1.45 -0.32 0.48 -0.01
H23 0.39 1.27 -1.78 0.46 0.81 0.46
H24 1.73 1.74 0.81 3.33 0.31 1.79
H25 -0.33 1.61 2.27 -1.18 0.06 1.29

C=C[C@H](O/C=C/C(C)C)B(O)O:

Energy above the relaxed shape: 1.91 eV

atom x y z Fx Fy Fz
C1 3.86 0.50 1.71 1.25 1.26 0.03
C2 3.15 0.81 0.62 4.50 1.17 -0.08
C3 1.79 0.59 0.42 -3.26 -3.38 1.02
O4 1.68 -0.05 -0.85 -2.03 -0.82 -1.64
C5 0.40 -0.59 -1.21 4.38 0.92 -0.96
C6 -0.67 -0.63 -0.51 -0.61 1.21 4.86
C7 -1.90 -1.23 -0.88 -3.18 -1.20 -2.73
C8 -2.37 -2.39 0.03 -0.56 -0.02 -1.08
C9 -3.03 -0.12 -1.06 -3.15 -7.38 6.99
B10 0.95 1.88 0.52 -0.25 -0.88 3.47
O11 0.48 2.20 1.83 -0.15 2.14 -2.78
O12 0.75 2.61 -0.53 -0.87 1.88 -1.58
H13 4.91 0.86 1.88 -1.18 -0.59 -0.55
H14 3.39 0.08 2.56 -0.43 -0.56 0.58
H15 3.71 1.31 -0.21 -0.55 -0.36 0.61
H16 1.43 -0.17 1.21 0.35 1.07 -0.76
H17 0.41 -1.02 -2.18 0.45 -0.12 -0.68
H18 -0.63 -0.24 0.56 -0.11 -0.29 -1.28
H19 -1.80 -1.70 -1.92 0.07 0.62 1.14
H20 -1.60 -3.16 -0.01 -0.12 -0.14 0.14
H21 -2.49 -2.06 1.05 -0.18 0.03 0.28
H22 -3.35 -2.84 -0.36 1.31 0.68 0.61
H23 -3.21 0.29 0.01 0.17 -0.41 -1.65
H24 -2.73 0.57 -1.62 1.84 5.39 -4.79
H25 -4.00 -0.72 -1.31 1.69 1.60 -0.03
H26 0.11 3.13 1.67 0.45 -1.74 0.88
H27 1.02 2.20 -1.35 0.16 -0.11 -0.06